Vibrations (calculated, gas phase, harmonic)

c1ccc2c(C[C@H](S[C@@H]3CCCO3)C3CCCC3)cccc2c1, C21H26OS:

Vibrational wavenumbers, cm⁻¹: 21, 30, 38, 44, 48, 63, 75, 79, 106, 152, 171, 179, 196, 222, 241, 263, 288, 312, 342, 404, 425, 441, 460, 476, 495, 512, 518, 564, 571, 591, 606, 631, 652, 689, 707, 733, 739, 744, 789, 796, 804, 813, 851, 858, 871, 879, 894, 915, 916, 923, 932, 937, 946, 949, 960, 966, 972, 988, 997, 1023, 1033, 1037, 1049, 1060, 1063, 1091, 1092, 1097, 1105, 1127, 1156, 1160, 1173, 1184, 1196, 1202, 1213, 1230, 1235, 1249, 1256, 1262, 1264, 1278, 1284, 1295, 1302, 1316, 1318, 1326, 1332, 1338, 1350, 1351, 1352, 1367, 1382, 1388, 1391, 1410, 1430, 1474, 1488, 1491, 1492, 1493, 1496, 1498, 1506, 1515, 1521, 1552, 1628, 1640, 1671, 3012, 3016, 3026, 3028, 3033, 3043, 3048, 3061, 3067, 3073, 3086, 3093, 3094, 3098, 3107, 3109, 3120, 3127, 3136, 3173, 3174, 3182, 3185, 3198, 3199, 3208
Zero-point energy: 1116.7 kJ/mol
Entropy at 298.15 K (vibrations below 60 cm^-1 counted as 60): 627.7 J/(mol K)
Rotational constants (GHz): 0.337, 0.179, 0.155

c1ccc2c(C[C@]34CC[C@H]3CNC4)cccc2c1, C17H19N:

Vibrational wavenumbers, cm⁻¹: 34, 49, 60, 90, 146, 174, 197, 236, 265, 282, 335, 391, 397, 423, 440, 475, 505, 515, 536, 578, 602, 614, 631, 682, 729, 739, 746, 794, 801, 810, 820, 846, 865, 876, 882, 890, 925, 930, 964, 972, 980, 988, 991, 997, 1023, 1035, 1042, 1050, 1096, 1102, 1123, 1130, 1161, 1170, 1182, 1182, 1186, 1205, 1226, 1232, 1247, 1259, 1268, 1269, 1277, 1289, 1297, 1318, 1340, 1357, 1384, 1395, 1408, 1428, 1441, 1468, 1474, 1490, 1494, 1500, 1504, 1518, 1553, 1628, 1639, 1670, 2937, 2951, 3027, 3062, 3068, 3070, 3072, 3080, 3101, 3118, 3138, 3170, 3174, 3179, 3186, 3200, 3201, 3210, 3547
Zero-point energy: 841.9 kJ/mol
Entropy at 298.15 K (vibrations below 60 cm^-1 counted as 60): 496.8 J/(mol K)
Rotational constants (GHz): 0.887, 0.281, 0.244

c1ccc2c(C[C@]34CC[C@@H]3CNC4)cccc2c1, C17H19N:

Vibrational wavenumbers, cm⁻¹: 38, 69, 82, 168, 179, 184, 205, 235, 279, 316, 345, 387, 426, 443, 466, 477, 487, 514, 523, 555, 594, 613, 649, 659, 697, 730, 749, 788, 801, 805, 814, 820, 870, 884, 890, 899, 918, 922, 926, 961, 966, 980, 989, 1011, 1017, 1032, 1043, 1057, 1072, 1097, 1120, 1136, 1146, 1162, 1176, 1184, 1186, 1190, 1207, 1227, 1235, 1247, 1258, 1267, 1287, 1295, 1316, 1337, 1348, 1350, 1387, 1407, 1420, 1432, 1444, 1476, 1489, 1495, 1502, 1512, 1532, 1537, 1555, 1627, 1639, 1670, 2995, 3019, 3048, 3065, 3071, 3088, 3096, 3110, 3119, 3134, 3147, 3171, 3172, 3178, 3180, 3191, 3199, 3203, 3569
Zero-point energy: 844.5 kJ/mol
Entropy at 298.15 K (vibrations below 60 cm^-1 counted as 60): 484.3 J/(mol K)
Rotational constants (GHz): 0.790, 0.321, 0.244

c1ccc2c(C[C@H]3CCCOC3)nccc2c1, C15H17NO:

Vibrational wavenumbers, cm⁻¹: 31, 41, 58, 125, 145, 172, 234, 247, 268, 298, 364, 411, 428, 441, 460, 469, 472, 506, 520, 554, 608, 615, 689, 732, 758, 800, 809, 824, 838, 867, 876, 887, 900, 901, 959, 976, 983, 985, 998, 1003, 1035, 1054, 1056, 1086, 1106, 1141, 1147, 1149, 1164, 1183, 1199, 1218, 1230, 1259, 1272, 1280, 1300, 1313, 1333, 1348, 1362, 1367, 1383, 1393, 1398, 1408, 1422, 1423, 1456, 1483, 1485, 1491, 1497, 1501, 1512, 1543, 1611, 1630, 1670, 2960, 2976, 3014, 3027, 3037, 3037, 3084, 3086, 3090, 3097, 3108, 3179, 3180, 3190, 3198, 3201, 3211
Zero-point energy: 764.6 kJ/mol
Entropy at 298.15 K (vibrations below 60 cm^-1 counted as 60): 485.5 J/(mol K)
Rotational constants (GHz): 0.898, 0.280, 0.241

c1ccc2c(CCC[C@]34CCCC[C@H]3SCS4)cccc2c1, C20H24S2:

Vibrational wavenumbers, cm⁻¹: 14, 19, 38, 73, 92, 101, 132, 153, 168, 175, 192, 217, 244, 267, 292, 309, 317, 351, 380, 414, 423, 437, 449, 469, 475, 502, 518, 529, 559, 580, 592, 622, 657, 712, 723, 742, 751, 757, 764, 791, 801, 810, 811, 834, 870, 877, 878, 889, 899, 918, 921, 950, 972, 976, 987, 998, 1025, 1041, 1048, 1058, 1068, 1074, 1094, 1097, 1104, 1111, 1126, 1158, 1162, 1168, 1180, 1185, 1193, 1205, 1227, 1234, 1241, 1261, 1276, 1286, 1295, 1305, 1314, 1331, 1341, 1360, 1371, 1380, 1385, 1389, 1394, 1402, 1410, 1430, 1474, 1479, 1482, 1485, 1487, 1493, 1495, 1499, 1504, 1513, 1553, 1629, 1640, 1671, 3000, 3008, 3015, 3028, 3036, 3040, 3041, 3043, 3066, 3068, 3077, 3079, 3080, 3088, 3094, 3095, 3131, 3167, 3174, 3177, 3185, 3197, 3198, 3207
Zero-point energy: 1033.7 kJ/mol
Entropy at 298.15 K (vibrations below 60 cm^-1 counted as 60): 594.7 J/(mol K)
Rotational constants (GHz): 0.494, 0.116, 0.107